A distorted molecule: calculated positions (Å) and forces (kJ/mol/Å, ±0.9); atoms in the order of the SMILES, hydrogens last

CC(C)C[C@H](Cl)c1ccc(C(F)(F)F)cc1

Energy above the relaxed shape: 14.2 kJ/mol

| atom | x (Å) | y (Å) | z (Å) | Fx (kJ/mol/Å) | Fy (kJ/mol/Å) | Fz (kJ/mol/Å) |
| --- | --- | --- | --- | --- | --- | --- |
| C1 | -3.437 | 0.631 | -0.367 | 0.9 | -1.9 | 5.0 |
| C2 | -2.046 | 0.126 | -0.730 | -7.7 | 5.3 | -0.2 |
| C3 | -1.879 | 0.077 | -2.244 | -312.2 | 71.1 | 88.2 |
| C4 | -1.816 | -1.238 | -0.079 | 0.0 | -0.2 | -0.4 |
| C5 | -0.420 | -1.804 | -0.304 | -0.2 | -0.6 | -1.0 |
| Cl6 | -0.312 | -3.409 | 0.513 | -0.1 | 0.5 | -0.5 |
| C7 | 0.679 | -0.908 | 0.193 | -0.4 | -1.0 | 0.1 |
| C8 | 1.626 | -0.413 | -0.697 | -1.5 | -1.4 | 0.7 |
| C9 | 2.621 | 0.457 | -0.264 | 3.8 | 3.0 | -2.4 |
| C10 | 2.665 | 0.834 | 1.070 | 2.7 | 1.6 | -0.6 |
| C11 | 3.758 | 1.738 | 1.559 | -3.4 | -0.1 | -0.1 |
| F12 | 4.231 | 2.524 | 0.588 | 0.5 | -0.1 | -0.8 |
| F13 | 4.799 | 1.041 | 2.039 | 1.3 | -1.1 | 0.6 |
| F14 | 3.338 | 2.534 | 2.549 | -0.1 | 0.1 | 0.4 |
| C15 | 1.729 | 0.338 | 1.974 | -0.3 | 0.0 | 2.5 |
| C16 | 0.741 | -0.529 | 1.535 | 0.6 | 0.6 | -1.8 |
| H17 | -3.572 | 0.673 | 0.714 | -0.8 | 0.6 | -0.5 |
| H18 | -3.606 | 1.629 | -0.769 | -0.2 | 0.2 | -1.2 |
| H19 | -4.203 | -0.031 | -0.775 | 0.6 | 0.2 | 0.1 |
| H20 | -1.310 | 0.827 | -0.323 | -0.6 | -0.6 | -0.5 |
| H21 | -2.124 | 1.040 | -2.689 | -7.7 | 3.2 | 1.4 |
| H22 | -0.940 | -0.150 | -2.516 | 334.0 | -81.5 | -93.6 |
| H23 | -2.546 | -0.672 | -2.677 | -6.2 | 3.3 | 2.1 |
| H24 | -1.987 | -1.163 | 0.996 | -0.2 | 0.1 | 0.4 |
| H25 | -2.543 | -1.955 | -0.467 | -0.2 | 0.1 | 0.2 |
| H26 | -0.259 | -2.021 | -1.357 | 0.2 | 0.7 | 0.3 |
| H27 | 1.590 | -0.709 | -1.737 | -0.2 | 0.2 | -1.3 |
| H28 | 3.352 | 0.842 | -0.960 | -2.2 | -1.1 | 1.7 |
| H29 | 1.773 | 0.633 | 3.012 | 0.0 | 0.0 | -0.1 |
| H30 | 0.021 | -0.923 | 2.237 | -0.6 | -0.7 | 1.0 |